Geometry, computed (isolated molecules, Å, at the energy minimum)

34
C12H16FNO4
C 3.19 2.08 -2.88
C -2.58 -0.71 -0.38
H -1.58 -1.01 -2.26
O -4.81 -1.32 -0.02
H 2.90 -1.58 -1.85
H 1.72 1.29 -0.87
H 0.76 1.40 -2.36
H 1.47 0.75 4.85
H -0.01 -0.15 5.30
C -1.46 -0.77 -1.22
O 2.72 0.78 -2.60
C -2.42 -0.40 0.96
F 0.60 -1.07 -2.87
C 1.54 0.82 -1.84
H 1.66 -2.53 -0.99
N -3.85 -0.88 -0.97
C -0.19 -0.54 -0.71
H 0.95 -0.05 1.06
C -0.03 -0.23 0.64
H 3.41 2.63 -1.97
H 2.49 -1.20 -0.17
O -1.96 0.25 3.67
O 0.25 0.33 3.30
H 4.10 1.98 -3.47
C 0.40 0.64 4.69
C 1.02 -0.59 -1.63
C -1.03 0.16 2.91
H -3.81 -1.61 -1.67
H -0.11 1.57 4.92
C 2.09 -1.54 -1.13
H 2.45 2.65 -3.46
C -1.14 -0.16 1.46
H -5.47 -0.62 -0.05
H -3.27 -0.36 1.63

Structure: COC[C@](C)(F)c1cc(NO)cc(C(=O)OC)c1